Conformers (computed, gas phase, atoms numbered as in the SMILES, hydrogens last, ±0.1 kcal/mol)

OC[C@@H]1N[C@@]23CC[C@H]2CCS[C@H]3[C@@H]1S:

| conformer | shape | ΔE (kcal/mol) |
| --- | --- | --- |
| 1 | H15-O1-C2-C3 69°; O1-C2-C3-N4 46°; C12-C13-S14-H31 -44°; hydrogen bond N4-H···O1 2.26 Å | 0.00 |
| 2 | H15-O1-C2-C3 80°; O1-C2-C3-N4 48°; C12-C13-S14-H31 83°; hydrogen bond N4-H···O1 2.29 Å | 1.34 |
| 3 | H15-O1-C2-C3 -75°; O1-C2-C3-N4 178°; C12-C13-S14-H31 71° | 1.79 |
| 4 | H15-O1-C2-C3 59°; O1-C2-C3-N4 43°; C12-C13-S14-H31 166°; N4 on C5 axial; C6 on C5 equatorial; C7 on C8 equatorial; C13 on C12 equatorial; hydrogen bond N4-H···O1 2.25 Å | 2.36 |
| 5 | H15-O1-C2-C3 -169°; O1-C2-C3-N4 -174°; C12-C13-S14-H31 -48° | 3.14 |

OC[C@@H]1N[C@@H]2C[C@@H](F)CC[C@@]2(F)[C@H]1[C@@H](C/C=N\O)c1ccncn1:

| conformer | shape | ΔE (kcal/mol) |
| --- | --- | --- |
| 1 | H25-O1-C2-C3 38°; O1-C2-C3-N4 -61°; C11-C13-C14-C15 173°; C13-C14-C15-C16 -177°; C14-C15-C16-N17 77°; N4 on C5 equatorial; F8 on C7 axial; F12 on C11 axial; C13 on C11 equatorial | 0.00 |
| 2 | H25-O1-C2-C3 -39°; O1-C2-C3-N4 58°; C11-C13-C14-C15 176°; C13-C14-C15-C16 -174°; C14-C15-C16-N17 78°; N4 on C5 equatorial; F8 on C7 axial; F12 on C11 axial; C13 on C11 equatorial; hydrogen bond O1-H···N4 2.27 Å | 0.28 |
| 3 | H25-O1-C2-C3 55°; O1-C2-C3-N4 54°; C11-C13-C14-C15 172°; C13-C14-C15-C16 59°; C14-C15-C16-N17 -160°; N4 on C5 equatorial; F8 on C7 axial; F12 on C11 axial; C13 on C11 equatorial | 1.28 |
| 4 | H25-O1-C2-C3 -175°; O1-C2-C3-N4 -175°; C11-C13-C14-C15 178°; C13-C14-C15-C16 -173°; C14-C15-C16-N17 76°; N4 on C5 equatorial; F8 on C7 axial; F12 on C11 axial; C13 on C11 equatorial | 2.38 |
| 5 | H25-O1-C2-C3 58°; O1-C2-C3-N4 -55°; C11-C13-C14-C15 -70°; C13-C14-C15-C16 -50°; C14-C15-C16-N17 -73°; N4 on C5 equatorial; F8 on C7 axial; F12 on C11 axial; C13 on C11 equatorial | 2.92 |

OC[C@@H]1N[C@@H]2C[C@@H](F)CC[C@@]2(F)[C@H]1[C@H](C/C=N/O)c1ccncn1:

| conformer | shape | ΔE (kcal/mol) |
| --- | --- | --- |
| 1 | H25-O1-C2-C3 59°; O1-C2-C3-N4 -53°; C11-C13-C14-C15 -84°; C13-C14-C15-C16 163°; C14-C15-C16-N17 -9°; N4 on C5 equatorial; F8 on C7 axial; F12 on C11 axial; C13 on C11 equatorial | 0.00 |
| 2 | H25-O1-C2-C3 -58°; O1-C2-C3-N4 -51°; C11-C13-C14-C15 -173°; C13-C14-C15-C16 65°; C14-C15-C16-N17 -117°; N4 on C5 equatorial; F8 on C7 axial; F12 on C11 axial; C13 on C11 equatorial | 1.74 |
| 3 | H25-O1-C2-C3 76°; O1-C2-C3-N4 -174°; C11-C13-C14-C15 59°; C13-C14-C15-C16 163°; C14-C15-C16-N17 126°; N4 on C5 equatorial; F8 on C7 axial; F12 on C11 axial; C13 on C11 equatorial | 3.12 |
| 4 | H25-O1-C2-C3 -108°; O1-C2-C3-N4 -177°; C11-C13-C14-C15 -83°; C13-C14-C15-C16 -61°; C14-C15-C16-N17 111°; N4 on C5 equatorial; F8 on C7 axial; F12 on C11 axial; C13 on C11 equatorial | 3.84 |
| 5 | H25-O1-C2-C3 59°; O1-C2-C3-N4 -54°; C11-C13-C14-C15 61°; C13-C14-C15-C16 -86°; C14-C15-C16-N17 118°; N4 on C5 equatorial; F8 on C7 axial; F12 on C11 axial; C13 on C11 equatorial | 3.97 |

OC[C@@H]1N[C@@H]2C[C@H](F)CC[C@]2(F)[C@@H]1[C@H](C/C=N\O)c1ccncn1:

| conformer | shape | ΔE (kcal/mol) |
| --- | --- | --- |
| 1 | H25-O1-C2-C3 41°; O1-C2-C3-N4 -53°; C11-C13-C14-C15 179°; C13-C14-C15-C16 -177°; C14-C15-C16-N17 121°; hydrogen bond O1-H···N4 2.18 Å | 0.00 |
| 2 | H25-O1-C2-C3 -49°; O1-C2-C3-N4 51°; C11-C13-C14-C15 168°; C13-C14-C15-C16 165°; C14-C15-C16-N17 -122°; hydrogen bond O1-H···N4 2.21 Å | 1.05 |
| 3 | H25-O1-C2-C3 -65°; O1-C2-C3-N4 -50°; C11-C13-C14-C15 175°; C13-C14-C15-C16 178°; C14-C15-C16-N17 -80° | 1.44 |
| 4 | H25-O1-C2-C3 43°; O1-C2-C3-N4 -64°; C11-C13-C14-C15 81°; C13-C14-C15-C16 167°; C14-C15-C16-N17 131°; hydrogen bond N4-H···N24 2.17 Å | 1.89 |
| 5 | H25-O1-C2-C3 -177°; O1-C2-C3-N4 58°; C11-C13-C14-C15 168°; C13-C14-C15-C16 164°; C14-C15-C16-N17 -154°; hydrogen bond N4-H···O1 2.26 Å | 1.98 |

OC[C@@H]1N[C@H]2C[C@@H](F)CC[C@@]2(F)[C@H]1[C@@H](C/C=N\O)c1ccncn1:

| conformer | shape | ΔE (kcal/mol) |
| --- | --- | --- |
| 1 | H25-O1-C2-C3 52°; O1-C2-C3-N4 -58°; C11-C13-C14-C15 -57°; C13-C14-C15-C16 -170°; C14-C15-C16-N17 76°; N4 on C5 axial; F8 on C7 axial; F12 on C11 axial; C13 on C11 equatorial | 0.00 |
| 2 | H25-O1-C2-C3 52°; O1-C2-C3-N4 -59°; C11-C13-C14-C15 -55°; C13-C14-C15-C16 -58°; C14-C15-C16-N17 -75°; N4 on C5 axial; F8 on C7 axial; F12 on C11 axial; C13 on C11 equatorial | 0.12 |
| 3 | H25-O1-C2-C3 -47°; O1-C2-C3-N4 55°; C11-C13-C14-C15 90°; C13-C14-C15-C16 -173°; C14-C15-C16-N17 78°; hydrogen bond O1-H···N4 2.28 Å | 3.46 |
| 4 | H25-O1-C2-C3 49°; O1-C2-C3-N4 -58°; C11-C13-C14-C15 180°; C13-C14-C15-C16 -177°; C14-C15-C16-N17 -175°; hydrogen bond O1-H···N4 2.30 Å | 4.24 |
| 5 | H25-O1-C2-C3 -54°; O1-C2-C3-N4 49°; C11-C13-C14-C15 175°; C13-C14-C15-C16 -180°; C14-C15-C16-N17 78°; hydrogen bond O1-H···N4 2.23 Å | 4.38 |

OC[C@@H]1N[C@@H]2N[C@@](C(F)F)([C@H](O)c3c[nH]nn3)SC[C@H]2CO1:

| conformer | shape | ΔE (kcal/mol) |
| --- | --- | --- |
| 1 | H23-O1-C2-C3 58°; O1-C2-C3-N4 61°; N6-C7-C8-F9 175°; N6-C7-C11-O12 61°; C7-C11-O12-H32 48° | 0.00 |
| 2 | H23-O1-C2-C3 43°; O1-C2-C3-N4 -61°; N6-C7-C8-F9 -166°; N6-C7-C11-O12 -44°; C7-C11-O12-H32 -74°; C2 on C3 equatorial; N6 on C5 equatorial; C19 on C20 equatorial; N4 on C5 equatorial; C8 on C7 equatorial; C11 on C7 axial; C21 on C20 equatorial | 1.79 |
| 3 | H23-O1-C2-C3 43°; O1-C2-C3-N4 -61°; N6-C7-C8-F9 59°; N6-C7-C11-O12 -173°; C7-C11-O12-H32 -52°; hydrogen bond N6-H···N17 2.18 Å | 2.01 |
| 4 | H23-O1-C2-C3 -174°; O1-C2-C3-N4 53°; N6-C7-C8-F9 -58°; N6-C7-C11-O12 -40°; C7-C11-O12-H32 -97°; C2 on C3 equatorial; N6 on C5 equatorial; C19 on C20 equatorial; N4 on C5 equatorial; C8 on C7 equatorial; C11 on C7 axial; C21 on C20 equatorial; hydrogen bond O12-H···N17 2.15 Å | 2.68 |
| 5 | H23-O1-C2-C3 177°; O1-C2-C3-N4 -72°; N6-C7-C8-F9 -171°; N6-C7-C11-O12 -47°; C7-C11-O12-H32 -125°; C2 on C3 equatorial; N6 on C5 equatorial; C19 on C20 equatorial; N4 on C5 equatorial; C8 on C7 equatorial; C11 on C7 axial; C21 on C20 equatorial; hydrogen bond O12-H···N17 1.99 Å | 3.99 |